## Bond lengths and angles (computed, gas phase, atoms numbered as in the SMILES, hydrogens last)

### O=Cc1ccc(OC(F)(F)F)s1

bond: length (Å)
O1=C2: 1.212
C2-C3: 1.455
C3:C4: 1.370
C4:C5: 1.417
C5:C6: 1.367
C6-O7: 1.371
O7-C8: 1.357
C8-F9: 1.329
C8-F10: 1.329
C8-F11: 1.314
C6:S12: 1.715
S12:C3: 1.723
C2-H13: 1.103
C4-H14: 1.080
C5-H15: 1.076

angle: value (degrees)
O1-C2-C3: 124.2
C2-C3-C4: 127.1
C2-C3-S12: 120.8
C4-C3-S12: 112.1
C3-C4-C5: 113.3
C4-C5-C6: 110.2
C5-C6-O7: 130.7
C5-C6-S12: 114.3
O7-C6-S12: 115.0
C6-O7-C8: 118.3
O7-C8-F9: 112.1
O7-C8-F10: 112.1
O7-C8-F11: 107.1
F9-C8-F10: 107.6

### O=[N+]([O-])[C@H]1C[C@H]2C[C@H](NO)S[C@H](SCS)[C@H]2C1

bond: length (Å)
O1=N2: 1.223
N2-O3: 1.221
N2-C4: 1.501
C4-C5: 1.531
C5-C6: 1.532
C6-C7: 1.526
C7-C8: 1.516
C8-N9: 1.446
N9-O10: 1.435
C8-S11: 1.834
S11-C12: 1.811
C12-S13: 1.803
S13-C14: 1.805
C14-S15: 1.807
C12-C16: 1.530
C16-C17: 1.539
C17-C4: 1.543
C16-C6: 1.543
C4-H18: 1.084
C5-H19: 1.090
C5-H20: 1.088
C6-H21: 1.095
C7-H22: 1.090
C7-H23: 1.094
C8-H24: 1.093
N9-H25: 1.015
O10-H26: 0.959
C12-H27: 1.092
C14-H28: 1.087
C14-H29: 1.088
S15-H30: 1.339
C16-H31: 1.091
C17-H32: 1.088
C17-H33: 1.089

angle: value (degrees)
O1-N2-O3: 125.0
O1-N2-C4: 117.4
O3-N2-C4: 117.6
N2-C4-C5: 111.1
N2-C4-C17: 110.7
C5-C4-C17: 106.3
C4-C5-C6: 103.8
C5-C6-C7: 114.6
C5-C6-C16: 103.2
C7-C6-C16: 117.6
C6-C7-C8: 114.0
C7-C8-N9: 111.5
C7-C8-S11: 109.6
N9-C8-S11: 112.6

### COC(=O)c1cccc(OC)c1C(C)C

bond: length (Å)
C1-O2: 1.431
O2-C3: 1.345
C3=O4: 1.207
C3-C5: 1.493
C5:C6: 1.400
C6:C7: 1.380
C7:C8: 1.391
C8:C9: 1.391
C9-O10: 1.362
O10-C11: 1.413
C9:C12: 1.411
C12-C13: 1.517
C13-C14: 1.529
C13-C15: 1.531
C12:C5: 1.401
C1-H16: 1.087
C1-H17: 1.084
C1-H18: 1.087
C6-H19: 1.079
C7-H20: 1.080
C8-H21: 1.078
C11-H22: 1.085
C11-H23: 1.091
C11-H24: 1.091
C13-H25: 1.086
C14-H26: 1.088
C14-H27: 1.089
C14-H28: 1.090
C15-H29: 1.090
C15-H30: 1.086
C15-H31: 1.090

angle: value (degrees)
C1-O2-C3: 114.2
O2-C3-O4: 122.7
O2-C3-C5: 111.5
O4-C3-C5: 125.8
C3-C5-C6: 116.6
C3-C5-C12: 121.4
C6-C5-C12: 121.9
C5-C6-C7: 119.8
C6-C7-C8: 119.9
C7-C8-C9: 120.0
C8-C9-O10: 122.3
C8-C9-C12: 121.6
O10-C9-C12: 116.1
C9-O10-C11: 117.6

### O=C[C@H](c1ccccc1)C(F)(F)F

bond: length (Å)
O1=C2: 1.202
C2-C3: 1.519
C3-C4: 1.513
C4:C5: 1.395
C5:C6: 1.389
C6:C7: 1.391
C7:C8: 1.390
C8:C9: 1.390
C3-C10: 1.518
C10-F11: 1.335
C10-F12: 1.340
C10-F13: 1.330
C9:C4: 1.393
C2-H14: 1.104
C3-H15: 1.092
C5-H16: 1.082
C6-H17: 1.080
C7-H18: 1.081
C8-H19: 1.080
C9-H20: 1.082

angle: value (degrees)
O1-C2-C3: 125.3
C2-C3-C4: 109.1
C2-C3-C10: 112.9
C4-C3-C10: 112.7
C3-C4-C5: 120.2
C3-C4-C9: 120.4
C5-C4-C9: 119.5
C4-C5-C6: 120.1
C5-C6-C7: 120.2
C6-C7-C8: 119.9
C7-C8-C9: 120.0
C8-C9-C4: 120.4
C3-C10-F11: 111.0
C3-C10-F12: 110.1

### O=C(/C=C(\O)C(=O)O)Cc1ccc(Cl)cc1

bond: length (Å)
O1=C2: 1.235
C2-C3: 1.453
C3=C4: 1.350
C4-O5: 1.332
C4-C6: 1.505
C6=O7: 1.197
C6-O8: 1.337
C2-C9: 1.509
C9-C10: 1.510
C10:C11: 1.395
C11:C12: 1.388
C12:C13: 1.390
C13-Cl14: 1.730
C13:C15: 1.387
C15:C16: 1.391
C16:C10: 1.392
C3-H17: 1.078
O5-H18: 0.995
O8-H19: 0.967
C9-H20: 1.090
C9-H21: 1.088
C11-H22: 1.082
C12-H23: 1.080
C15-H24: 1.080
C16-H25: 1.082

angle: value (degrees)
O1-C2-C3: 121.3
O1-C2-C9: 120.5
C3-C2-C9: 118.2
C2-C3-C4: 119.6
C3-C4-O5: 124.4
C3-C4-C6: 121.7
O5-C4-C6: 113.9
C4-C6-O7: 122.8
C4-C6-O8: 114.3
O7-C6-O8: 123.0
C2-C9-C10: 109.6
C9-C10-C11: 119.7
C9-C10-C16: 121.3
C11-C10-C16: 118.9

### Nc1cc(C(F)F)cc2c1[C@H](S)O[C@H](O)C2

bond: length (Å)
N1-C2: 1.392
C2:C3: 1.393
C3:C4: 1.388
C4-C5: 1.500
C5-F6: 1.358
C5-F7: 1.359
C4:C8: 1.387
C8:C9: 1.393
C9:C10: 1.393
C10-C11: 1.503
C11-S12: 1.849
C11-O13: 1.405
O13-C14: 1.414
C14-O15: 1.402
C14-C16: 1.508
C10:C2: 1.408
C16-C9: 1.504
N1-H17: 1.011
N1-H18: 1.007
C3-H19: 1.082
C5-H20: 1.090
C8-H21: 1.081
C11-H22: 1.091
S12-H23: 1.337
C14-H24: 1.090
O15-H25: 0.962
C16-H26: 1.089
C16-H27: 1.091

angle: value (degrees)
N1-C2-C3: 120.3
N1-C2-C10: 120.3
C3-C2-C10: 119.3
C2-C3-C4: 120.4
C3-C4-C5: 119.5
C3-C4-C8: 120.4
C5-C4-C8: 120.0
C4-C5-F6: 110.7
C4-C5-F7: 110.7
F6-C5-F7: 107.3
C4-C8-C9: 119.8
C8-C9-C10: 120.2
C8-C9-C16: 119.4
C10-C9-C16: 120.3